Bond dissociation enthalpy by substituent, computed (gas phase, 298.15 K, from a machine-learned potential, ±1.9 kJ/mol)

substituent: molecule | product | bond dissociation enthalpy (kJ/mol)
trimethylsilyl: CC(=N)OC[Si](C)(C)C | C[C]=N + C[Si](C)(C)C[O] | 370.3
dimethylphosphino: CC(=N)OCP(C)C | C[C]=N + CP(C)C[O] | 376.8
fluoro: CC(=N)OCF | C[C]=N + [O]CF | 386.3
bromo: CC(=N)OCBr | C[C]=N + [O]CBr | 391.9
chloro: CC(=N)OCCl | C[C]=N + [O]CCl | 393.5
acetoxy: CC(=N)OCOC(C)=O | C[C]=N + CC(=O)OC[O] | 395.8
methylthio: CSCOC(C)=N | CSC[O] + C[C]=N | 397.2
dihydroxyboryl: CC(=N)OCB(O)O | C[C]=N + [O]CB(O)O | 404.3
aminomethyl: CC(=N)OCCN | C[C]=N + NCC[O] | 406.6
tert-butyl: CC(=N)OCC(C)(C)C | C[C]=N + CC(C)(C)C[O] | 407.5
cyclobutyl: CC(=N)OCC1CCC1 | C[C]=N + [O]CC1CCC1 | 407.9
acetyl: CC(=N)OCC(C)=O | C[C]=N + CC(=O)C[O] | 408.1
methoxymethyl: COCCOC(C)=N | COCC[O] + C[C]=N | 408.4
phenyl: CC(=N)OCc1ccccc1 | C[C]=N + [O]Cc1ccccc1 | 408.4
4-methylphenyl: CC(=N)OCc1ccc(C)cc1 | C[C]=N + Cc1ccc(C[O])cc1 | 408.7
4-aminophenyl: CC(=N)OCc1ccc(N)cc1 | C[C]=N + Nc1ccc(C[O])cc1 | 409.2
isopropyl: CC(=N)OCC(C)C | C[C]=N + CC(C)C[O] | 409.3
ethyl: CCCOC(C)=N | CCC[O] + C[C]=N | 409.9
4-(trifluoromethyl)phenyl: CC(=N)OCc1ccc(C(F)(F)F)cc1 | C[C]=N + [O]Cc1ccc(C(F)(F)F)cc1 | 409.9
chloromethyl: CC(=N)OCCCl | C[C]=N + [O]CCCl | 409.9
allyl: C=CCCOC(C)=N | C=CCC[O] + C[C]=N | 410.0
4-chlorophenyl: CC(=N)OCc1ccc(Cl)cc1 | C[C]=N + [O]Cc1ccc(Cl)cc1 | 410.1
mercapto: CC(=N)OCS | C[C]=N + [O]CS | 410.2
4-cyanophenyl: CC(=N)OCc1ccc(C#N)cc1 | C[C]=N + N#Cc1ccc(C[O])cc1 | 410.6
propynyl: CC#CCOC(C)=N | CC#CC[O] + C[C]=N | 410.9
4-nitrophenyl: CC(=N)OCc1ccc([N+](=O)[O-])cc1 | C[C]=N + [O]Cc1ccc([N+](=O)[O-])cc1 | 411.0
2-oxopropyl: CC(=N)OCCC(C)=O | C[C]=N + CC(=O)CC[O] | 411.1
oxiranyl: CC(=N)OCC1CO1 | C[C]=N + [O]CC1CO1 | 411.5
methylsulfonyl: CC(=N)OCS(C)(=O)=O | C[C]=N + CS(=O)(=O)C[O] | 412.0
ethynyl: C#CCOC(C)=N | C#CC[O] + C[C]=N | 412.2
hydroxy: CC(=N)OCO | C[C]=N + [O]CO | 412.2
nitro: CC(=N)OC[N+](=O)[O-] | C[C]=N + [O]C[N+](=O)[O-] | 412.3
formyl: CC(=N)OCC=O | C[C]=N + [O]CC=O | 412.6
carboxymethyl: CC(=N)OCCC(=O)O | C[C]=N + [O]CCC(=O)O | 412.9
2-thienyl: CC(=N)OCc1cccs1 | C[C]=N + [O]Cc1cccs1 | 413.5
amino: CC(=N)OCN | C[C]=N + NC[O] | 413.7
trifluoromethyl: CC(=N)OCC(F)(F)F | C[C]=N + [O]CC(F)(F)F | 414.0
carboxy: CC(=N)OCC(=O)O | C[C]=N + [O]CC(=O)O | 416.2
cyano: CC(=N)OCC#N | C[C]=N + N#CC[O] | 416.5
acetamido: CC(=N)OCNC(C)=O | C[C]=N + CC(=O)NC[O] | 417.6